Electron affinities of radicals (computed, gas phase, 298.15 K, ±0.5 kcal/mol):

radical,anion,electron affinity (kcal/mol)
[C]#CCNC(=O)CC,[C-]#CCNC(=O)CC,77.6
C#CC[N]C(=O)CC,C#CC[N-]C(=O)CC,67.5
C#CCNC(=O)[CH]C,C#CCNC(=O)[CH-]C,34.2
CC(CCc1ccccc1)P([O])(=O)O,CC(CCc1ccccc1)P(=O)([O-])O,100.9
CN(C)C[N]c1cccc(S)c1,CN(C)C[N-]c1cccc(S)c1,46.3
CN(C)CNc1cccc([S])c1,CN(C)CNc1cccc([S-])c1,52.6
[CH2]C(=O)C1CN(C(C)C)CCO1,[CH2-]C(=O)C1CN(C(C)C)CCO1,44.7
CC=NOC(=O)[CH]CCO,CC=NOC(=O)[CH-]CCO,51.0
CC=NOC(=O)CCC[O],CC=NOC(=O)CCC[O-],47.8
[C]#Cc1nccc(N)n1,[C-]#Cc1nccc(N)n1,77.9
C#Cc1nccc([NH])n1,C#Cc1nccc([NH-])n1,66.2
[C]#Cc1nccc(CC)n1,[C-]#Cc1nccc(CC)n1,79.5
[CH2]S(=O)(=O)C1CCCC(CO)N1,[CH2-]S(=O)(=O)C1CCCC(CO)N1,57.0
CS(=O)(=O)[C]1CCCC(CO)N1,CS(=O)(=O)[C-]1CCCC(CO)N1,34.2
CS(=O)(=O)C1CCCC(C[O])N1,CS(=O)(=O)C1CCCC(C[O-])N1,56.5
CS(=O)(=O)C1CCCC(CO)[N]1,CS(=O)(=O)C1CCCC(CO)[N-]1,50.5
[CH2]C(=O)OCOc1cccc(Br)c1,[CH2-]C(=O)OCOc1cccc(Br)c1,52.4